Vibrations, computed (gas phase, harmonic)

C=C[C@@H]1C[C@@H](Cc2ccccc2)C(=O)O1, C13H14O2

Frequencies (harmonic, cm-1): 41, 49, 83, 84, 101, 120, 188, 228, 290, 340, 362, 375, 415, 444, 493, 512, 571, 628, 656, 662, 690, 715, 744, 771, 792, 862, 868, 878, 920, 937, 954, 972, 993, 997, 1010, 1016, 1018, 1049, 1052, 1066, 1090, 1109, 1165, 1174, 1190, 1202, 1225, 1227, 1242, 1286, 1298, 1316, 1327, 1345, 1359, 1368, 1374, 1385, 1472, 1489, 1490, 1495, 1534, 1631, 1654, 1700, 1835, 3050, 3060, 3069, 3092, 3101, 3123, 3146, 3160, 3168, 3179, 3188, 3198, 3209, 3242
Zero-point energy: 633.5 kJ/mol
Entropy at 298.15 K (vibrations below 60 cm^-1 counted as 60): 477.2 J/(mol K)
Rotational constants (GHz): 0.780, 0.545, 0.425

C=C[C@@H]1C[C@H](Cl)OC1=O, C6H7ClO2

Frequencies (harmonic, cm-1): 69, 78, 101, 218, 259, 349, 378, 387, 494, 636, 672, 695, 712, 798, 861, 888, 948, 979, 998, 1018, 1061, 1105, 1137, 1161, 1238, 1240, 1299, 1317, 1330, 1340, 1374, 1463, 1491, 1692, 1873, 3074, 3101, 3150, 3153, 3162, 3172, 3245
Zero-point energy: 321.3 kJ/mol
Entropy at 298.15 K (vibrations below 60 cm^-1 counted as 60): 385.6 J/(mol K)
Rotational constants (GHz): 1.898, 1.158, 0.899

C=C[C@@H]1C[C@@H](N(C)C)OC1=O, C8H13NO2

Frequencies (harmonic, cm-1): 60, 88, 106, 128, 184, 228, 249, 259, 290, 312, 395, 424, 459, 522, 582, 602, 615, 710, 790, 802, 846, 938, 941, 975, 992, 1019, 1032, 1050, 1073, 1111, 1124, 1142, 1186, 1199, 1216, 1248, 1280, 1301, 1329, 1350, 1361, 1387, 1430, 1444, 1458, 1479, 1493, 1502, 1509, 1517, 1531, 1694, 1837, 2983, 3002, 3028, 3079, 3090, 3094, 3111, 3130, 3134, 3140, 3153, 3175, 3243
Zero-point energy: 539.3 kJ/mol
Entropy at 298.15 K (vibrations below 60 cm^-1 counted as 60): 430.5 J/(mol K)
Rotational constants (GHz): 2.032, 0.758, 0.650

C=C[C@@H]1C[C@H](N)C(=O)O1, C6H9NO2

Frequencies (harmonic, cm-1): 80, 92, 117, 222, 262, 277, 340, 387, 432, 508, 590, 654, 682, 745, 809, 898, 920, 954, 973, 1010, 1021, 1036, 1067, 1145, 1186, 1198, 1225, 1249, 1312, 1321, 1326, 1349, 1374, 1427, 1473, 1497, 1670, 1700, 1848, 3034, 3044, 3054, 3140, 3149, 3167, 3245, 3496, 3578
Zero-point energy: 390.5 kJ/mol
Entropy at 298.15 K (vibrations below 60 cm^-1 counted as 60): 383.9 J/(mol K)
Rotational constants (GHz): 3.472, 1.075, 0.872

C=C[C@@H]1C[C@@H](NC(C)=O)OC1=O, C8H11NO3

Frequencies (harmonic, cm-1): 24, 44, 74, 89, 117, 136, 187, 200, 286, 344, 398, 454, 476, 502, 580, 582, 611, 632, 684, 724, 760, 832, 878, 932, 951, 979, 1005, 1025, 1031, 1058, 1060, 1067, 1135, 1156, 1198, 1246, 1271, 1287, 1310, 1334, 1345, 1384, 1407, 1426, 1458, 1480, 1494, 1497, 1561, 1694, 1767, 1853, 3060, 3070, 3080, 3109, 3140, 3151, 3153, 3159, 3172, 3241, 3648
Zero-point energy: 490.5 kJ/mol
Entropy at 298.15 K (vibrations below 60 cm^-1 counted as 60): 456.4 J/(mol K)
Rotational constants (GHz): 1.722, 0.608, 0.555

C=C[C@@H]1C[C@@H](OC(C)=O)C(=O)O1, C8H10O4

Frequencies (harmonic, cm-1): 45, 50, 62, 84, 97, 128, 179, 260, 283, 322, 376, 432, 518, 559, 576, 611, 629, 682, 706, 792, 851, 862, 923, 961, 1000, 1014, 1020, 1025, 1052, 1073, 1075, 1123, 1145, 1188, 1214, 1280, 1283, 1314, 1321, 1345, 1387, 1401, 1417, 1454, 1480, 1487, 1501, 1696, 1805, 1868, 3069, 3071, 3085, 3091, 3144, 3151, 3156, 3166, 3185, 3254
Zero-point energy: 456.6 kJ/mol
Entropy at 298.15 K (vibrations below 60 cm^-1 counted as 60): 457.3 J/(mol K)
Rotational constants (GHz): 1.751, 0.599, 0.511